**Enthalpies of homolysis (computed, gas phase, 298.15 K, from a machine-learned potential, ±0.02 eV)**

C1CC2ONCC2N1:

{"bond": "N-H", "radicals_formed": "C1CC2O[N]CC2N1 + hydrogen atom ([H])", "enthalpy_of_homolysis_ev": 3.474}
{"bond": "C-H", "radicals_formed": "[CH]1CC2ONCC2N1 + hydrogen atom ([H])", "enthalpy_of_homolysis_ev": 3.954}
{"bond": "N-H", "radicals_formed": "C1CC2ONCC2[N]1 + hydrogen atom ([H])", "enthalpy_of_homolysis_ev": 4.073}
{"bond": "C-H", "radicals_formed": "C1CC2ONC[C]2N1 + hydrogen atom ([H])", "enthalpy_of_homolysis_ev": 4.163}
{"bond": "C-H", "radicals_formed": "[CH]1NOC2CCNC12 + hydrogen atom ([H])", "enthalpy_of_homolysis_ev": 4.169}
{"bond": "C-H", "radicals_formed": "C1C[C]2ONCC2N1 + hydrogen atom ([H])", "enthalpy_of_homolysis_ev": 4.222}
{"bond": "C-H", "radicals_formed": "[CH]1CNC2CNOC12 + hydrogen atom ([H])", "enthalpy_of_homolysis_ev": 4.288}

COCC=C=CC1CC1:

{"bond": "C-O", "radicals_formed": "methoxy radical (C[O]) + [CH2]C=C=CC1CC1", "enthalpy_of_homolysis_ev": 3.131}
{"bond": "C-C", "radicals_formed": "[CH2]OC + [CH]=C=CC1CC1", "enthalpy_of_homolysis_ev": 3.181}
{"bond": "C-O", "radicals_formed": "methyl radical ([CH3]) + [O]CC=C=CC1CC1", "enthalpy_of_homolysis_ev": 3.621}
{"bond": "C-H", "radicals_formed": "CO[CH]C=C=CC1CC1 + hydrogen atom ([H])", "enthalpy_of_homolysis_ev": 3.634}
{"bond": "C-H", "radicals_formed": "COCC=C=[C]C1CC1 + hydrogen atom ([H])", "enthalpy_of_homolysis_ev": 3.781}
{"bond": "C-H", "radicals_formed": "COC[C]=C=CC1CC1 + hydrogen atom ([H])", "enthalpy_of_homolysis_ev": 3.784}
{"bond": "C-C", "radicals_formed": "[CH]=C=CCOC + [CH]1CC1", "enthalpy_of_homolysis_ev": 3.860}
{"bond": "C-H", "radicals_formed": "[CH2]OCC=C=CC1CC1 + hydrogen atom ([H])", "enthalpy_of_homolysis_ev": 4.177}
{"bond": "C-H", "radicals_formed": "COCC=C=C[C]1CC1 + hydrogen atom ([H])", "enthalpy_of_homolysis_ev": 4.236}
{"bond": "C-H", "radicals_formed": "COCC=C=CC1[CH]C1 + hydrogen atom ([H])", "enthalpy_of_homolysis_ev": 4.748}

CC(C)CN=CS:

{"bond": "C-C", "radicals_formed": "isopropyl radical (C[CH]C) + [CH2]N=CS", "enthalpy_of_homolysis_ev": 3.304}
{"bond": "C-S", "radicals_formed": "[CH]=NCC(C)C + sulfanyl radical ([SH])", "enthalpy_of_homolysis_ev": 3.347}
{"bond": "C-N", "radicals_formed": "[CH2]C(C)C + [N]=CS", "enthalpy_of_homolysis_ev": 3.349}
{"bond": "C-H", "radicals_formed": "CC(C)[CH]N=CS + hydrogen atom ([H])", "enthalpy_of_homolysis_ev": 3.717}
{"bond": "S-H", "radicals_formed": "CC(C)CN=C[S] + hydrogen atom ([H])", "enthalpy_of_homolysis_ev": 3.826}
{"bond": "C-C", "radicals_formed": "methyl radical ([CH3]) + C[CH]CN=CS", "enthalpy_of_homolysis_ev": 3.884}
{"bond": "C-H", "radicals_formed": "CC(C)CN=[C]S + hydrogen atom ([H])", "enthalpy_of_homolysis_ev": 4.097}
{"bond": "C-H", "radicals_formed": "C[C](C)CN=CS + hydrogen atom ([H])", "enthalpy_of_homolysis_ev": 4.262}
{"bond": "C-H", "radicals_formed": "[CH2]C(C)CN=CS + hydrogen atom ([H])", "enthalpy_of_homolysis_ev": 4.421}

O=Cc1coc(CO)n1:

{"bond": "C-O", "radicals_formed": "[CH2]c1nc(C=O)co1 + hydroxyl radical ([OH])", "enthalpy_of_homolysis_ev": 3.517}
{"bond": "C-H", "radicals_formed": "O=Cc1coc([CH]O)n1 + hydrogen atom ([H])", "enthalpy_of_homolysis_ev": 3.541}
{"bond": "C-H", "radicals_formed": "O=[C]c1coc(CO)n1 + hydrogen atom ([H])", "enthalpy_of_homolysis_ev": 3.983}
{"bond": "C-C", "radicals_formed": "formyl radical ([CH]=O) + OCc1n[c]co1", "enthalpy_of_homolysis_ev": 4.526}
{"bond": "O-H", "radicals_formed": "[O]Cc1nc(C=O)co1 + hydrogen atom ([H])", "enthalpy_of_homolysis_ev": 4.666}
{"bond": "C-C", "radicals_formed": "O=Cc1co[c]n1 + [CH2]O", "enthalpy_of_homolysis_ev": 4.716}
{"bond": "C-H", "radicals_formed": "O=Cc1[c]oc(CO)n1 + hydrogen atom ([H])", "enthalpy_of_homolysis_ev": 5.319}

c1cc2c(cn1)NCC2:

{"bond": "N-H", "radicals_formed": "c1cc2c(cn1)[N]CC2 + hydrogen atom ([H])", "enthalpy_of_homolysis_ev": 3.671}
{"bond": "C-H", "radicals_formed": "[CH]1CNc2cnccc21 + hydrogen atom ([H])", "enthalpy_of_homolysis_ev": 3.694}
{"bond": "C-H", "radicals_formed": "[CH]1Cc2ccncc2N1 + hydrogen atom ([H])", "enthalpy_of_homolysis_ev": 3.932}
{"bond": "C-H", "radicals_formed": "[c]1nccc2c1NCC2 + hydrogen atom ([H])", "enthalpy_of_homolysis_ev": 4.638}
{"bond": "C-H", "radicals_formed": "[c]1cc2c(cn1)NCC2 + hydrogen atom ([H])", "enthalpy_of_homolysis_ev": 4.668}
{"bond": "C-H", "radicals_formed": "[c]1cncc2c1CCN2 + hydrogen atom ([H])", "enthalpy_of_homolysis_ev": 4.895}

COC(=O)C1=NOCC1:

{"bond": "C-H", "radicals_formed": "COC(=O)C1=NOC[CH]1 + hydrogen atom ([H])", "enthalpy_of_homolysis_ev": 3.642}
{"bond": "C-O", "radicals_formed": "methyl radical ([CH3]) + [O]C(=O)C1=NOCC1", "enthalpy_of_homolysis_ev": 3.877}
{"bond": "C-H", "radicals_formed": "COC(=O)C1=NO[CH]C1 + hydrogen atom ([H])", "enthalpy_of_homolysis_ev": 4.068}
{"bond": "C-H", "radicals_formed": "[CH2]OC(=O)C1=NOCC1 + hydrogen atom ([H])", "enthalpy_of_homolysis_ev": 4.312}
{"bond": "C-O", "radicals_formed": "methoxy radical (C[O]) + O=[C]C1=NOCC1", "enthalpy_of_homolysis_ev": 4.333}
{"bond": "C-C", "radicals_formed": "CO[C]=O + [C]1=NOCC1", "enthalpy_of_homolysis_ev": 4.574}

CC(=O)C(C)CC#N:

{"bond": "C-C", "radicals_formed": "C[CH]C(C)=O + [CH2]C#N", "enthalpy_of_homolysis_ev": 3.197}
{"bond": "C-C", "radicals_formed": "acetyl radical (C[C]=O) + C[CH]CC#N", "enthalpy_of_homolysis_ev": 3.590}
{"bond": "C-C", "radicals_formed": "CC(=O)[CH]CC#N + methyl radical ([CH3])", "enthalpy_of_homolysis_ev": 3.603}
{"bond": "C-C", "radicals_formed": "methyl radical ([CH3]) + CC([C]=O)CC#N", "enthalpy_of_homolysis_ev": 3.693}
{"bond": "C-H", "radicals_formed": "C[C](CC#N)C(C)=O + hydrogen atom ([H])", "enthalpy_of_homolysis_ev": 3.904}
{"bond": "C-H", "radicals_formed": "CC(=O)C(C)[CH]C#N + hydrogen atom ([H])", "enthalpy_of_homolysis_ev": 4.066}
{"bond": "C-H", "radicals_formed": "[CH2]C(=O)C(C)CC#N + hydrogen atom ([H])", "enthalpy_of_homolysis_ev": 4.160}
{"bond": "C-H", "radicals_formed": "[CH2]C(CC#N)C(C)=O + hydrogen atom ([H])", "enthalpy_of_homolysis_ev": 4.420}
{"bond": "C-C", "radicals_formed": "[CH2]C(C)C(C)=O + [C]#N", "enthalpy_of_homolysis_ev": 5.290}